Electron affinities of radicals, computed (gas phase, 298.15 K, from a machine-learned potential, ±0.5 kcal/mol)

| radical | anion | electron affinity (kcal/mol) |
| --- | --- | --- |
| [CH2]C(=O)OCC(C)CS | [CH2-]C(=O)OCC(C)CS | 46.0 |
| CC(=O)OCC(C)C[S] | CC(=O)OCC(C)C[S-] | 51.3 |
| [CH2]C(=O)OC(C=C)NC=CF | C=CC(NC=CF)OC([CH2-])=O | 48.8 |